Calculated bond dissociation enthalpy by substituent (isolated molecules, 298.15 K, from a machine-learned potential, ±0.5 kcal/mol)

substituent,molecule,product,bond dissociation enthalpy (kcal/mol)
cyclopropyl,COCCC(=S)OCC1CC1,[CH2]COC + S=[C]OCC1CC1,89.3
H,COCCC(=S)OC,[CH2]COC + CO[C]=S,90.4
hydroxy,COCCC(=S)OCO,[CH2]COC + OCO[C]=S,91.0
chloromethyl,COCCC(=S)OCCCl,[CH2]COC + S=[C]OCCCl,91.3
acetyl,COCCC(=S)OCC(C)=O,[CH2]COC + CC(=O)CO[C]=S,91.5
carboxy,COCCC(=S)OCC(=O)O,[CH2]COC + O=C(O)CO[C]=S,94.2